Enthalpies of isomers (computed, isolated molecules, 298.15 K)

C11H16O2 (±1 kJ/mol):

isomer: relative enthalpy (kJ/mol)
CC(=O)C/C=C/C=C\C=C/CCO: 10
CC(=O)C/C=C/C=C/C=C\CCO: 0
CC(=O)C/C=C/C=C\C=C\CCO: 8
CC(=O)C/C=C/C=C/C=C/CCO: 2

C7H15O3P (±2 kJ/mol):

CP(C)[C@@H](O)CC(=O)CCO: 189
COC(C=O)(CP(C)C)OC: 284
COCCC(=O)[C@@H](O)P(C)C: 230
COC(=O)C[C@@H](C)P(C)(C)=O: 0

C15H25N5O (±1.3 kJ/mol):

C[C@@H](O)[C@@H]1CC[C@@H](N)[C@@H](C#Cc2nc[nH]n2)[C@@](C)(N)CC1: 10
C[C@@H](O)[C@@H]1CC[C@H](N)[C@H](C#Cc2nc[nH]n2)[C@@](C)(N)CC1: 11
C[C@@H](O)[C@@H]1CC[C@@H](N)[C@@H](C#Cc2nc[nH]n2)[C@](C)(N)CC1: 0
C[C@@H](O)[C@@H]1CC[C@@H](N)[C@H](C#Cc2nc[nH]n2)[C@@](C)(N)CC1: 3

C5H8Si (±0.7 kJ/mol):

C#CC/C=C/[SiH3]: 0
C#CC/C=C\[SiH3]: 11

C14H9N5O3S (±4 kJ/mol):

O=S(=O)(Nc1cncc2nnccc12)c1ccc2ocnc2c1: 0
O=S(=O)(Nc1nncc2cocc12)c1nncc2ccccc12: 151

C9H11N (±0.8 kJ/mol):

C#CC/C=C/C=C\C=C\N: 5
C#CC/C=C/C=C/C=C\N: 2
C#CC/C=C/C=C\C=C/N: 7
C#CC/C=C/C=C/C=C/N: 0

C11H12O3 (±1 kJ/mol):

COC/C=C/c1cccc(C(=O)O)c1: 0
COC/C=C\c1cccc(C(=O)O)c1: 7

C6H9NO4 (±0.9 kJ/mol):

COC(=O)[C@@H]1COC(=O)[C@H]1N: 0
COC(=O)[C@@H]1COC(=O)[C@@H]1N: 5